**Conformers of CN[C@@]12CCCC[C@H]1O[C@H](OCC#N)N2 (computed, gas phase, atoms numbered as in the SMILES, hydrogens last, ±0.4 kJ/mol)**

conformer,shape,relative energy (kJ/mol)
1,C1-N2-C3-C4 68°; O9-C10-O11-C12 67°; C10-O11-C12-C13 71°; N2 on C3 axial; N15 on C3 equatorial; O9 on C8 equatorial,0.00
2,C1-N2-C3-C4 68°; O9-C10-O11-C12 65°; C10-O11-C12-C13 69°; N2 on C3 axial; N15 on C3 equatorial; O9 on C8 equatorial,3.10
3,C1-N2-C3-C4 175°; O9-C10-O11-C12 -50°; C10-O11-C12-C13 -74°; N2 on C3 axial; N15 on C3 equatorial; O9 on C8 equatorial,11.80
4,C1-N2-C3-C4 -170°; O9-C10-O11-C12 65°; C10-O11-C12-C13 175°; N2 on C3 axial; N15 on C3 equatorial; O9 on C8 equatorial,14.68
5,C1-N2-C3-C4 179°; O9-C10-O11-C12 68°; C10-O11-C12-C13 72°; N2 on C3 axial; N15 on C3 equatorial; O9 on C8 equatorial,17.65